## Calculated reaction enthalpies from bond strengths (gas phase, 298.15 K, bond dissociation enthalpies in kJ/mol, from a machine-learned potential, ±2 kJ/mol)

CSc1cccc(CCCN)c1 + S → CSc1cccc(CCCS)c1 + N
Broken: C-N in CSc1cccc(CCCN)c1 356.9, S-H in S 380.5
Formed: C-S in CSc1cccc(CCCS)c1 311.8, N-H in N 448.6
ΔH = 737.4 - 760.4 = -23.0 kJ/mol